**Enthalpies of isomers, computed (isolated molecules, 298.15 K)**

C5H8OS (±0.17 kcal/mol)

| isomer | relative enthalpy (kcal/mol) |
| --- | --- |
| SC/C=C\[C@@H]1CO1 | 0.9 |
| SC/C=C/[C@@H]1CO1 | 0.0 |

C6H12N2O2 (±0.2 kcal/mol)

| isomer | relative enthalpy (kcal/mol) |
| --- | --- |
| COC(=O)C/N=C/CCN | 0.0 |
| COC(=O)C/N=C\CCN | 3.5 |

C12H18O2S (±0.7 kcal/mol)

| isomer | relative enthalpy (kcal/mol) |
| --- | --- |
| C[C@@H](CCS(C)(=O)=O)Cc1ccccc1 | 3.3 |
| CS(=O)(=O)CCCCCc1ccccc1 | 5.1 |
| COC(CC1CCC1)(OC)c1cccs1 | 40.7 |
| CC(C)(C)Cc1cccc(S(C)(=O)=O)c1 | 1.2 |
| CC(=O)[C@]12CC[C@@]1(S[C@@H]1CCOC1)CC2 | 47.2 |
| C=C[C@@H]1C[C@@H]2C[C@@H](C(=O)OC)C[C@H]2CS1 | 5.2 |
| Cc1cc(S(C)(=O)=O)ccc1C(C)(C)C | 6.5 |
| CC(C)(C)c1cccc(CS(C)(=O)=O)c1 | 0.0 |

C11H11NO (±0.2 kcal/mol)

| isomer | relative enthalpy (kcal/mol) |
| --- | --- |
| N#CC[C@@H](O)/C=C/c1ccccc1 | 0.0 |
| N#CC[C@@H](O)/C=C\c1ccccc1 | 1.6 |

C13H12F3N5O3 (±0.3 kcal/mol)

| isomer | relative enthalpy (kcal/mol) |
| --- | --- |
| O/N=C(\NO)c1ncnc([C@@H](COC(F)(F)F)c2ccccc2)n1 | 0.0 |
| O/N=C(/NO)c1ncnc([C@@H](COC(F)(F)F)c2ccccc2)n1 | 3.0 |

C5H5F3O4 (±0.5 kcal/mol)

| isomer | relative enthalpy (kcal/mol) |
| --- | --- |
| O=C(O)C/C(O)=C\OC(F)(F)F | 0.0 |
| CC(=O)O[C@@H]1O[C@H]1OC(F)(F)F | 19.1 |

C17H25N3O3 (±0.3 kcal/mol)

| isomer | relative enthalpy (kcal/mol) |
| --- | --- |
| C=CC[C@@](C)(N1CCCOC1)[C@@]1(CO)COCc2ncncc21 | 1.9 |
| C=CC[C@@](C)(N1CCCOC1)[C@]1(CO)COCc2ncncc21 | 0.0 |

C5H12N2O3 (±0.2 kcal/mol)

| isomer | relative enthalpy (kcal/mol) |
| --- | --- |
| COCO[C@@H]1CO[C@H]1NN | 0.0 |
| COCO[C@@H]1CO[C@@H]1NN | 1.4 |